Distorted molecules, calculated positions (Å) and forces (eV/Å, ±0.009). Atoms in the order of the SMILES, hydrogens last

O/N=C(/Cc1ccncc1)Oc1ccccc1

Energy above the relaxed shape: 2.951 eV

| atom | x (Å) | y (Å) | z (Å) | Fx (eV/Å) | Fy (eV/Å) | Fz (eV/Å) |
| --- | --- | --- | --- | --- | --- | --- |
| O1 | 1.369 | -3.625 | -1.593 | 0.001 | 0.050 | -0.020 |
| N2 | 0.817 | -2.496 | -2.214 | 0.007 | 0.039 | 0.062 |
| C3 | 0.715 | -1.518 | -1.397 | -0.029 | -0.144 | -0.063 |
| C4 | 0.122 | -0.239 | -1.903 | -0.346 | -0.431 | 0.039 |
| C5 | -1.096 | 0.181 | -1.120 | 4.875 | 5.817 | -0.773 |
| C6 | -1.229 | 1.472 | -0.624 | 1.049 | 1.398 | -0.087 |
| C7 | -2.363 | 1.802 | 0.109 | -0.186 | 0.198 | 0.170 |
| N8 | -3.352 | 0.945 | 0.374 | -1.125 | 1.263 | 1.054 |
| C9 | -3.218 | -0.293 | -0.113 | -5.127 | 3.316 | 3.903 |
| C10 | -2.141 | -0.413 | -0.749 | 0.802 | -14.775 | -5.285 |
| O11 | 1.048 | -1.668 | -0.092 | -0.007 | 0.020 | 0.020 |
| C12 | 1.245 | -0.537 | 0.682 | 0.001 | -0.015 | 0.008 |
| C13 | 0.457 | -0.387 | 1.814 | 0.002 | 0.016 | -0.003 |
| C14 | 0.654 | 0.719 | 2.631 | 0.021 | 0.007 | -0.021 |
| C15 | 1.629 | 1.661 | 2.316 | -0.021 | -0.009 | 0.021 |
| C16 | 2.423 | 1.485 | 1.189 | 0.007 | -0.017 | -0.019 |
| C17 | 2.242 | 0.375 | 0.369 | 0.010 | 0.014 | -0.009 |
| H18 | 1.388 | -4.254 | -2.317 | -0.008 | -0.002 | -0.006 |
| H19 | -0.137 | -0.418 | -2.946 | -0.038 | -0.021 | 0.024 |
| H20 | 0.860 | 0.562 | -1.878 | -0.111 | 0.040 | 0.076 |
| H21 | -0.451 | 2.207 | -0.779 | -0.017 | 0.205 | 0.067 |
| H22 | -2.479 | 2.800 | 0.511 | 0.019 | -0.028 | -0.025 |
| H23 | -4.027 | -0.978 | 0.106 | 0.413 | -0.208 | -0.295 |
| H24 | -2.070 | -1.740 | -1.210 | -0.172 | 3.266 | 1.134 |
| H25 | -0.304 | -1.122 | 2.028 | -0.005 | -0.010 | -0.001 |
| H26 | 0.039 | 0.848 | 3.509 | -0.014 | 0.005 | 0.014 |
| H27 | 1.775 | 2.524 | 2.950 | 0.000 | 0.001 | 0.005 |
| H28 | 3.194 | 2.203 | 0.950 | 0.003 | 0.004 | -0.001 |
| H29 | 2.868 | 0.211 | -0.498 | -0.004 | 0.001 | 0.010 |

Bond to hydrogen, length, relaxed length, force on H away from its neighbour:
O1–H18 0.959 0.959 0.006
C4–H19 1.089 1.089 -0.010
C4–H20 1.089 1.089 -0.044
C6–H21 1.081 1.081 0.117
C7–H22 1.082 1.082 -0.037
C9–H23 1.082 1.082 -0.237
C10–H24 1.407 1.082 -3.462
C13–H25 1.079 1.079 0.010
C14–H26 1.080 1.080 0.020
C15–H27 1.081 1.081 0.004
C16–H28 1.080 1.080 0.005
C17–H29 1.082 1.082 -0.010

CC(C)(C)/C=C/C=C/C1CC1

Energy above the relaxed shape: 4.971 eV

| atom | x (Å) | y (Å) | z (Å) | Fx (eV/Å) | Fy (eV/Å) | Fz (eV/Å) |
| --- | --- | --- | --- | --- | --- | --- |
| C1 | 1.293 | -2.524 | -1.157 | -3.152 | -4.332 | -0.088 |
| C2 | 1.867 | -1.718 | -0.187 | 2.524 | 3.825 | 5.430 |
| C3 | 2.312 | -2.540 | 1.151 | 1.012 | -2.494 | -6.227 |
| C4 | 3.124 | -1.165 | -0.767 | -2.918 | 10.450 | 1.973 |
| C5 | 0.925 | -0.490 | 0.345 | 11.376 | -4.571 | 1.310 |
| C6 | -0.184 | -0.431 | -0.100 | -11.685 | 1.912 | -3.164 |
| C7 | -1.072 | 0.630 | 0.322 | -2.497 | 4.063 | 1.379 |
| C8 | -2.391 | 0.932 | -0.047 | 3.777 | 2.428 | 2.461 |
| C9 | -3.224 | 2.189 | 0.394 | 1.170 | -2.910 | -0.307 |
| C10 | -3.259 | 3.437 | -0.398 | -0.366 | 0.156 | -2.905 |
| C11 | -2.687 | 3.438 | 0.996 | 6.359 | -4.303 | -8.161 |
| H12 | 0.963 | -2.005 | -2.019 | -0.219 | 0.269 | -0.964 |
| H13 | 0.415 | -3.023 | -0.624 | 0.570 | 0.289 | -1.245 |
| H14 | 1.993 | -3.342 | -1.352 | -0.202 | 0.110 | -0.573 |
| H15 | 3.094 | -3.412 | 0.804 | -1.995 | 2.015 | 1.039 |
| H16 | 1.448 | -2.909 | 1.558 | -1.881 | -1.321 | 1.169 |
| H17 | 2.756 | -1.890 | 1.754 | 2.038 | 2.535 | 2.666 |
| H18 | 3.819 | -1.753 | -1.006 | 5.265 | -5.221 | -1.924 |
| H19 | 2.964 | -0.400 | -1.663 | -0.116 | -1.877 | 1.407 |
| H20 | 3.695 | -0.310 | -0.027 | -1.518 | -2.418 | -1.419 |
| H21 | 1.329 | 0.200 | 1.024 | 0.644 | 0.727 | 0.798 |
| H22 | -0.722 | -1.078 | -0.762 | 0.507 | -0.751 | -0.479 |
| H23 | -0.629 | 1.441 | 1.051 | -0.596 | -1.727 | -1.324 |
| H24 | -2.843 | 0.304 | -0.702 | -1.599 | -1.761 | -1.898 |
| H25 | -4.101 | 1.759 | 0.794 | -1.260 | 0.306 | 0.471 |
| H26 | -4.221 | 3.914 | -0.713 | 0.858 | -0.458 | 0.943 |
| H27 | -2.609 | 3.344 | -1.342 | -0.504 | 0.595 | 1.899 |
| H28 | -3.126 | 3.801 | 1.705 | -4.892 | 4.173 | 7.540 |
| H29 | -1.585 | 3.452 | 1.017 | -0.701 | 0.288 | 0.191 |

Bond to hydrogen, length, relaxed length, force on H away from its neighbour:
C1–H12 1.059 1.091 0.985
C1–H13 1.142 1.089 -1.146
C1–H14 1.094 1.091 -0.109
C3–H15 1.222 1.092 -3.011
C3–H16 1.024 1.089 2.528
C3–H17 0.992 1.090 4.196
C4–H18 0.941 1.091 7.638
C4–H19 1.189 1.090 -2.252
C4–H20 1.267 1.092 -3.145
C5–H21 1.049 1.089 1.243
C6–H22 1.071 1.085 0.495
C7–H23 1.177 1.085 -2.234
C8–H24 1.014 1.086 3.030
C9–H25 1.055 1.083 1.101
C10–H26 1.119 1.080 -1.198
C10–H27 1.150 1.078 -1.892
C11–H28 0.909 1.078 9.905
C11–H29 1.102 1.079 -0.694

O=C(/C=C/[N+](=O)[O-])Cc1ccc(F)cc1

Energy above the relaxed shape: 0.965 eV

| atom | x (Å) | y (Å) | z (Å) | Fx (eV/Å) | Fy (eV/Å) | Fz (eV/Å) |
| --- | --- | --- | --- | --- | --- | --- |
| O1 | -1.828 | 0.671 | 2.176 | -0.036 | 0.011 | 0.016 |
| C2 | -0.781 | 0.265 | 1.722 | 0.049 | -0.034 | -0.020 |
| C3 | 0.375 | 1.182 | 1.480 | -0.132 | -0.057 | 0.030 |
| C4 | 0.271 | 2.469 | 1.785 | -0.175 | -0.996 | -0.131 |
| N5 | 1.391 | 3.376 | 1.568 | 1.936 | -13.107 | -3.265 |
| O6 | 2.432 | 2.929 | 1.112 | 0.951 | -1.099 | -0.549 |
| O7 | 1.215 | 4.407 | 1.833 | -2.565 | 15.234 | 3.905 |
| C8 | -0.565 | -1.180 | 1.331 | -0.027 | -0.022 | 0.017 |
| C9 | -0.378 | -1.276 | -0.163 | -0.020 | -0.004 | -0.012 |
| C10 | 0.844 | -1.646 | -0.720 | -0.018 | 0.009 | -0.028 |
| C11 | 1.014 | -1.702 | -2.100 | 0.010 | -0.006 | -0.022 |
| C12 | -0.059 | -1.380 | -2.908 | 0.018 | -0.004 | 0.035 |
| F13 | 0.093 | -1.431 | -4.239 | 0.005 | -0.002 | -0.028 |
| C14 | -1.288 | -1.005 | -2.392 | -0.012 | 0.004 | -0.019 |
| C15 | -1.438 | -0.954 | -1.013 | -0.009 | 0.011 | 0.036 |
| H16 | 1.294 | 0.798 | 1.060 | -0.002 | 0.043 | 0.009 |
| H17 | -0.599 | 2.952 | 2.198 | -0.015 | 0.012 | 0.010 |
| H18 | -1.430 | -1.750 | 1.665 | 0.015 | 0.014 | -0.009 |
| H19 | 0.324 | -1.557 | 1.839 | 0.003 | 0.005 | 0.003 |
| H20 | 1.674 | -1.899 | -0.074 | 0.020 | -0.004 | 0.019 |
| H21 | 1.956 | -1.989 | -2.545 | -0.026 | 0.006 | 0.012 |
| H22 | -2.099 | -0.760 | -3.061 | 0.003 | -0.005 | 0.001 |
| H23 | -2.391 | -0.659 | -0.591 | 0.026 | -0.008 | -0.010 |

Bond to hydrogen, length, relaxed length, force on H away from its neighbour:
C3–H16 1.081 1.081 -0.020
C4–H17 1.077 1.077 0.021
C8–H18 1.088 1.088 -0.022
C8–H19 1.091 1.091 0.002
C10–H20 1.082 1.082 0.028
C11–H21 1.081 1.081 -0.029
C14–H22 1.079 1.079 -0.004
C15–H23 1.083 1.083 -0.029

CS/N=C/C=C\C#N

Energy above the relaxed shape: 0.271 eV

| atom | x (Å) | y (Å) | z (Å) | Fx (eV/Å) | Fy (eV/Å) | Fz (eV/Å) |
| --- | --- | --- | --- | --- | --- | --- |
| C1 | -2.772 | 1.958 | 0.149 | -0.449 | 0.283 | -0.277 |
| S2 | -1.783 | 1.156 | -1.087 | 1.900 | -1.173 | 1.746 |
| N3 | -0.623 | 0.459 | 0.166 | -0.948 | 0.545 | -1.301 |
| C4 | 0.350 | -0.270 | -0.254 | -0.471 | 0.287 | -0.437 |
| C5 | 1.266 | -0.817 | 0.723 | 0.098 | -0.051 | 0.173 |
| C6 | 2.325 | -1.590 | 0.421 | -0.061 | 0.048 | 0.002 |
| C7 | 2.651 | -1.952 | -0.922 | 0.002 | -0.010 | -0.057 |
| N8 | 2.917 | -2.248 | -2.011 | -0.001 | 0.005 | 0.036 |
| H9 | -3.248 | 1.255 | 0.827 | 0.070 | -0.078 | -0.087 |
| H10 | -2.221 | 2.711 | 0.704 | 0.093 | -0.047 | -0.091 |
| H11 | -3.527 | 2.439 | -0.470 | -0.266 | 0.210 | 0.255 |
| H12 | 0.519 | -0.495 | -1.308 | 0.033 | -0.015 | 0.040 |
| H13 | 1.064 | -0.572 | 1.757 | 0.007 | -0.004 | 0.003 |
| H14 | 2.976 | -1.969 | 1.194 | -0.007 | 0.001 | -0.004 |

Bond to hydrogen, length, relaxed length, force on H away from its neighbour:
C1–H9 1.086 1.086 -0.034
C1–H10 1.086 1.086 -0.032
C1–H11 1.088 1.088 0.132
C4–H12 1.091 1.091 -0.030
C5–H13 1.082 1.082 0.001
C6–H14 1.079 1.079 -0.007

CC(=O)/C=C/[C@@H]1C[C@H]1N

Energy above the relaxed shape: 0.337 eV

| atom | x (Å) | y (Å) | z (Å) | Fx (eV/Å) | Fy (eV/Å) | Fz (eV/Å) |
| --- | --- | --- | --- | --- | --- | --- |
| C1 | -2.614 | -0.367 | 2.838 | 0.704 | 0.944 | -0.178 |
| C2 | -1.307 | -0.732 | 2.136 | -0.174 | -0.346 | 1.370 |
| O3 | -0.540 | -1.513 | 2.688 | -0.176 | 0.402 | -0.658 |
| C4 | -1.034 | -0.080 | 0.842 | -1.749 | 0.095 | 1.273 |
| C5 | 0.042 | -0.357 | 0.163 | 1.804 | -1.638 | 0.256 |
| C6 | 0.367 | 0.179 | -1.114 | 2.278 | 0.294 | -1.622 |
| C7 | 1.123 | -0.681 | -2.149 | -0.263 | 1.892 | 0.418 |
| C8 | 1.880 | 0.435 | -1.449 | -2.523 | 0.353 | -2.369 |
| N9 | 2.140 | 1.628 | -2.307 | -1.153 | -0.938 | 2.062 |
| H10 | -3.441 | -0.547 | 2.178 | -0.512 | -0.237 | -0.296 |
| H11 | -2.718 | -0.913 | 3.770 | 0.040 | -0.015 | -0.068 |
| H12 | -2.630 | 0.731 | 3.029 | 0.095 | -0.673 | -0.015 |
| H13 | -1.789 | 0.574 | 0.460 | -0.304 | 0.399 | -0.150 |
| H14 | 0.709 | -1.108 | 0.641 | -0.247 | 0.587 | -0.493 |
| H15 | -0.256 | 0.936 | -1.534 | -0.441 | 0.284 | -0.122 |
| H16 | 1.303 | -1.676 | -1.871 | 0.321 | -1.121 | 0.325 |
| H17 | 0.859 | -0.516 | -3.187 | 0.047 | 0.038 | 0.162 |
| H18 | 2.559 | 0.138 | -0.718 | 1.124 | -0.251 | 1.138 |
| H19 | 2.300 | 2.411 | -1.674 | 0.076 | -0.093 | -0.380 |
| H20 | 2.980 | 1.441 | -2.791 | 1.052 | 0.026 | -0.657 |

Bond to hydrogen, length, relaxed length, force on H away from its neighbour:
C1–H10 1.073 1.092 0.616
C1–H11 1.085 1.084 -0.055
C1–H12 1.115 1.090 -0.667
C4–H13 1.069 1.084 0.512
C5–H14 1.112 1.086 -0.756
C6–H15 1.067 1.080 0.507
C7–H16 1.049 1.080 1.205
C7–H17 1.084 1.079 -0.161
C8–H18 1.041 1.085 1.604
N9–H19 1.019 1.011 -0.295
N9–H20 0.987 1.013 1.212

C=CC/C=C\[C@@H](O)SC

Energy above the relaxed shape: 1.230 eV

| atom | x (Å) | y (Å) | z (Å) | Fx (eV/Å) | Fy (eV/Å) | Fz (eV/Å) |
| --- | --- | --- | --- | --- | --- | --- |
| C1 | 2.730 | -2.226 | -0.207 | 0.022 | 0.075 | 0.025 |
| C2 | 1.643 | -1.513 | 0.082 | -0.101 | -0.010 | -0.114 |
| C3 | 1.668 | -0.085 | 0.545 | -0.059 | -1.227 | 2.482 |
| C4 | 0.932 | 0.789 | -0.298 | 7.507 | -0.397 | -7.397 |
| C5 | -0.144 | 1.414 | -0.385 | -5.242 | 2.074 | 1.527 |
| C6 | -1.070 | 1.337 | 0.788 | -0.776 | 0.280 | 0.091 |
| O7 | -1.975 | 2.414 | 0.657 | -0.128 | 0.008 | 0.138 |
| S8 | -1.933 | -0.262 | 0.934 | -0.029 | 0.018 | 0.021 |
| C9 | -2.586 | -0.413 | -0.739 | -0.015 | 0.003 | 0.032 |
| H10 | 2.658 | -3.249 | -0.548 | -0.011 | 0.012 | 0.025 |
| H11 | 3.721 | -1.804 | -0.105 | -0.010 | -0.003 | -0.016 |
| H12 | 0.658 | -1.954 | -0.027 | 0.011 | 0.013 | 0.004 |
| H13 | 2.703 | 0.217 | 0.719 | -0.153 | 0.217 | -0.216 |
| H14 | 1.135 | -0.005 | 1.494 | 0.331 | -0.524 | 0.628 |
| H15 | 1.608 | 0.946 | -1.398 | -1.716 | -0.451 | 2.876 |
| H16 | -0.515 | 2.017 | -1.204 | 0.351 | -0.147 | -0.047 |
| H17 | -0.518 | 1.405 | 1.729 | -0.013 | 0.011 | 0.003 |
| H18 | -2.644 | 2.312 | 1.340 | 0.012 | 0.044 | -0.032 |
| H19 | -3.258 | -1.267 | -0.736 | 0.012 | 0.009 | -0.011 |
| H20 | -1.782 | -0.584 | -1.450 | 0.011 | -0.004 | -0.019 |
| H21 | -3.142 | 0.482 | -1.006 | -0.002 | -0.004 | -0.002 |

Bond to hydrogen, length, relaxed length, force on H away from its neighbour:
C1–H10 1.081 1.081 -0.019
C1–H11 1.082 1.082 -0.012
C2–H12 1.085 1.085 -0.016
C3–H13 1.092 1.092 -0.119
C3–H14 1.091 1.091 0.346
C4–H15 1.301 1.084 -3.379
C5–H16 1.083 1.083 -0.167
C6–H17 1.093 1.093 -0.003
O7–H18 0.961 0.961 -0.036
C9–H19 1.087 1.087 -0.015
C9–H20 1.087 1.087 0.021
C9–H21 1.087 1.087 -0.002